Electron affinities of radicals (computed, gas phase, 298.15 K, machine-learned potential, ±0.03 eV)

radical,anion,electron affinity (eV)
C1=Nc2cc(CC3CCSCS3)ncc2[N]1,c1nc2cc(CC3CCSCS3)ncc2[n-]1,3.670
c1nc2ccc([N]CC3CCCC4CCCCC4OC3)cc2o1,c1nc2ccc([N-]CC3CCCC4CCCCC4OC3)cc2o1,2.032
C1=Nc2cnncc2[N]1,c1nc2cnncc2[n-]1,3.989